**Reaction enthalpies from bond strengths (calculated, isolated molecules, 298.15 K, bond dissociation enthalpies in kcal/mol, from a machine-learned potential, ±0.6 kcal/mol)**

CC(=O)Nc1ccc2cc([N+](=O)[O-])oc2c1 + C → CC + O=CNc1ccc2cc([N+](=O)[O-])oc2c1: ΔH 9.0 kcal/mol
  broken: C-C in CC(=O)Nc1ccc2cc([N+](=O)[O-])oc2c1 88.7, C-H in C 104.7
  formed: C-C in CC 90.0, C-H in O=CNc1ccc2cc([N+](=O)[O-])oc2c1 94.4